## Electron affinities of radicals (calculated, gas phase, 298.15 K, machine-learned potential, ±0.02 eV)

| radical | anion | electron affinity (eV) |
| --- | --- | --- |
| CS[CH]C(=O)NCS | CS[CH-]C(=O)NCS | 2.029 |
| CSCC(=O)[N]CS | CSCC(=O)[N-]CS | 3.180 |
| CSCC(=O)NC[S] | CSCC(=O)NC[S-] | 2.593 |
| COC(=O)[C](O)C#N | COC(=O)[C-](O)C#N | 2.232 |
| COC(=O)C([O])C#N | COC(=O)C([O-])C#N | 3.326 |
| [CH2]C(=O)NCCCCS | [CH2-]C(=O)NCCCCS | 1.921 |
| CC(=O)[N]CCCCS | CC(=O)[N-]CCCCS | 2.929 |
| CC(=O)NCCCC[S] | CC(=O)NCCCC[S-] | 2.674 |
| [CH2]S(=O)(=O)N(N)C(=O)O | [CH2-]S(=O)(=O)N(N)C(=O)O | 3.079 |
| CS(=O)(=O)N(N)C([O])=O | CS(=O)(=O)N(N)C(=O)[O-] | 4.378 |
| C=CC[N]S(=O)(=O)CO | C=CC[N-]S(=O)(=O)CO | 3.335 |
| C=CCNS(=O)(=O)[CH]O | C=CCNS(=O)(=O)[CH-]O | 1.652 |
| C=CCNS(=O)(=O)C[O] | C=CCNS(=O)(=O)C[O-] | 3.335 |
| C=C[C](C#N)SC=CS | C=C[C-](C#N)SC=CS | 2.293 |
| C=CC(C#N)SC=C[S] | C=CC(C#N)SC=C[S-] | 2.726 |